## Proton affinities, computed (gas phase, 298.15 K, ±0.5 kcal/mol)

### CCC1(B(O)O)CCC1

ion formed: atom; proton affinity (kcal/mol)
CCC1(B(O)[OH2+])CCC1: O; 185.7

### CCC1(C#N)NCC1C

CCC1(C#N)[NH2+]CC1C: N; 215.7
CCC1(C#[NH+])NCC1C: N; 193.4

### CCC1(C(N)=O)CC1

CCC1(C(N)=[OH+])CC1: O; 213.7

### CCC1(CC)SC1Cl

CCC1(CC)[SH+]C1Cl: S; 197.9

### CCC1(COC)CNC1

CCC1(COC)C[NH2+]C1: N; 236.3

### CCC12CCCCC1N2

CCC12CCCCC1[NH2+]2: N; 230.1

### CCC1C(F)N1B(O)O

CCC1C(F)[NH+]1B(O)O: N; 216.0
CCC1C(F)N1B(O)[OH2+]: O; 183.7

### CCC1CC(F)CCO1

CCC1CC(F)CC[OH+]1: O; 197.6

### CCC1CC(N)CS1

CCC1CC([NH3+])CS1: N; 221.7
CCC1CC(N)C[SH+]1: S; 211.6

### CCC1CC(O)CCS1

CCC1CC(O)CC[SH+]1: S; 209.3